Conformers (computed, gas phase, atoms numbered as in the SMILES, hydrogens last, from a machine-learned potential, ±0.004 eV)

**C=CO[C@@H](/C=C/C#CC)C(=O)OC**

conformer: shape | energy above the lowest (eV)
- 1: C1-C2-O3-C4 1°; C2-O3-C4-C5 170°; O3-C4-C5-C6 2°; O3-C4-C10-O11 154°; C4-C10-O12-C13 -179° | 0.000
- 2: C1-C2-O3-C4 -1°; C2-O3-C4-C5 173°; O3-C4-C5-C6 -132°; O3-C4-C10-O11 143°; C4-C10-O12-C13 -179° | 0.006
- 3: C1-C2-O3-C4 -1°; C2-O3-C4-C5 169°; O3-C4-C5-C6 4°; O3-C4-C10-O11 -23°; C4-C10-O12-C13 176° | 0.017
- 4: C1-C2-O3-C4 -8°; C2-O3-C4-C5 82°; O3-C4-C5-C6 9°; O3-C4-C10-O11 -8°; C4-C10-O12-C13 178° | 0.069
- 5: C1-C2-O3-C4 -8°; C2-O3-C4-C5 83°; O3-C4-C5-C6 5°; O3-C4-C10-O11 162°; C4-C10-O12-C13 -177° | 0.077

**COC(=O)[C@@H]1CO[C@@H]2NC[C@@H](C)[C@H]21**

- 1: C1-O2-C3-O4 0°; O2-C3-C5-C6 -170° | 0.000
- 2: C1-O2-C3-O4 -1°; O2-C3-C5-C6 -65° | 0.011
- 3: C1-O2-C3-O4 1°; O2-C3-C5-C6 -152° | 0.018
- 4: C1-O2-C3-O4 -1°; O2-C3-C5-C6 48° | 0.028
- 5: C1-O2-C3-O4 -1°; O2-C3-C5-C6 -72° | 0.041

**COC(=O)[C@@H]1CO[C@@H]2NC[C@H](C)[C@@H]21**

- 1: C1-O2-C3-O4 2°; O2-C3-C5-C6 175° | 0.000
- 2: C1-O2-C3-O4 1°; O2-C3-C5-C6 166° | 0.091
- 3: C1-O2-C3-O4 -1°; O2-C3-C5-C6 -22° | 0.103
- 4: C1-O2-C3-O4 1°; O2-C3-C5-C6 176° | 0.141
- 5: C1-O2-C3-O4 -1°; O2-C3-C5-C6 -10° | 0.158